Geometry, computed (isolated molecules, Å, at the energy minimum):

CO[C@H]1CSc2ccc(C(C)(C)SC)c(C=O)c21, C14H18O2S2:

Rotational constants (GHz): 0.593, 0.255, 0.210

36
CO[C@H]1CSc2ccc(C(C)(C)SC)c(C=O)c21 C14H18O2S2
C 2.49 1.25 1.64
H -4.14 0.64 -2.14
C 2.33 -0.07 0.87
C 1.52 -2.76 1.11
C 3.69 -0.42 0.27
H 0.95 0.52 -3.56
H 2.39 -3.08 0.54
H 3.24 1.14 2.42
H -4.19 2.55 0.98
C -3.23 0.05 -2.05
C 1.23 0.06 -0.19
C -0.14 0.02 0.14
O -1.58 -0.84 1.83
H -2.94 -0.55 0.00
H 2.62 0.23 -1.81
H 4.40 -0.58 1.08
S 1.90 -1.32 2.13
H 1.24 -3.55 1.80
C -2.58 0.23 -0.67
H -0.23 0.57 2.29
C -0.66 -0.10 1.54
O -2.84 1.50 -0.10
C 0.64 0.38 -2.54
C -4.09 1.55 0.56
C -1.09 0.15 -0.88
H -3.47 -1.00 -2.22
H -4.14 0.81 1.35
C 1.58 0.22 -1.53
H 3.65 -1.33 -0.33
H 2.80 2.03 0.95
S -2.04 0.59 -3.31
H 0.69 -2.55 0.44
H 1.56 1.56 2.11
H 4.07 0.38 -0.36
H -4.92 1.38 -0.14
C -0.71 0.35 -2.20

CO[C@H]1CSc2nc(N(C)C)ncc2C1, C10H15N3OS:

Rotational constants (GHz): 1.465, 0.273, 0.236

30
CO[C@H]1CSc2nc(N(C)C)ncc2C1 C10H15N3OS
S -0.41 -1.94 0.95
C 0.83 -0.11 2.63
H 1.77 -0.51 2.22
H -1.06 -1.48 -4.95
H 1.99 -0.03 5.68
C -0.90 1.06 -4.46
O 1.04 0.35 3.95
H 0.03 -2.03 3.24
N -0.17 1.51 -1.88
C 1.84 -0.52 4.72
C 0.05 0.75 0.39
N -0.56 -0.78 -1.35
C 0.09 1.73 -0.60
H -0.21 1.87 -4.23
H -0.71 0.69 -5.46
C -0.30 -0.52 -0.07
H -0.49 1.51 2.33
H -2.34 -1.34 -3.73
C 0.38 1.09 1.82
H 0.36 2.74 -0.33
H 1.16 1.85 1.85
C -1.26 -1.31 -3.90
C -0.48 0.25 -2.21
H -1.92 1.45 -4.41
H -0.80 -2.10 -3.31
H -1.19 -0.79 2.92
H 1.37 -1.49 4.89
N -0.70 -0.03 -3.53
H 2.81 -0.68 4.24
C -0.23 -1.20 2.59

CO[C@H]1Cc2[nH]cc(NO)c2C[C@H]1C, C10H16N2O2:

Rotational constants (GHz): 1.612, 0.378, 0.337

30
CO[C@H]1Cc2[nH]cc(NO)c2C[C@H]1C C10H16N2O2
C -0.29 -0.37 -1.26
H -0.39 0.91 2.13
C 0.44 0.90 1.41
H 1.16 -2.98 -2.04
H 0.90 1.88 -0.44
H 0.39 -0.07 -2.07
H 1.84 -1.23 2.69
O -0.52 2.90 0.63
N 0.81 -3.36 -1.16
H -1.28 1.51 -1.53
H -2.02 -0.26 0.85
H -1.03 -1.03 -1.70
H -1.37 3.64 -1.13
C 0.01 1.67 0.17
C -0.98 0.87 -0.69
H 0.35 4.03 -0.87
H 2.12 -3.43 1.48
C 1.61 -2.58 1.08
O 1.64 -4.50 -0.91
H -2.65 1.38 0.60
C 0.80 -0.49 1.01
H -0.91 4.81 0.12
H -3.00 0.10 -0.57
C 0.47 -1.08 -0.18
C 0.99 -2.41 -0.13
N 1.48 -1.39 1.77
H 1.01 -5.21 -0.86
C -0.62 3.88 -0.37
H 1.28 1.42 1.88
C -2.24 0.50 0.10

CO[C@H]1Cc2c(CCOC[C@@H]3CCCCCS3)ccc(N)c2S1, C18H27NO2S2:

Rotational constants (GHz): 0.314, 0.168, 0.157

50
CO[C@H]1Cc2c(CCOC[C@@H]3CCCCCS3)ccc(N)c2S1 C18H27NO2S2
C 0.57 2.59 5.09
H -2.58 -0.70 -1.97
H -0.50 2.78 4.98
C 2.79 0.67 -0.97
H -2.86 2.85 0.53
S -0.13 -2.67 0.57
H 1.10 3.54 5.09
C 2.74 -0.83 -0.70
H -2.90 -1.94 0.80
C -2.20 -2.80 -1.89
C 1.70 -2.81 -1.51
C -0.66 2.07 -1.78
H -0.83 -0.59 1.35
O 1.04 1.74 4.06
H -2.94 -0.24 0.37
C -1.17 2.41 -0.52
H 2.37 -1.03 0.31
H 0.20 -4.25 -1.11
H 3.74 -1.26 -0.80
H 1.38 3.33 2.81
C -0.99 -1.08 0.39
C -0.34 2.21 0.58
C -2.48 -1.20 0.12
H 2.68 1.60 1.76
O 1.87 -1.41 -1.66
S -0.82 2.53 2.24
C 0.26 -3.16 -1.14
C 0.94 1.67 0.45
H -0.48 -0.48 -0.37
H -3.93 -1.65 -1.38
C -2.85 -1.54 -1.32
H 1.44 0.39 2.09
H 3.14 0.82 -1.99
C 0.62 1.54 -1.91
H 0.74 2.08 6.03
H 2.38 -3.20 -0.76
C 1.44 1.33 -0.81
H -2.72 -3.05 -2.82
H 1.94 -3.27 -2.48
C -0.71 -2.64 -2.20
H 0.98 1.27 -2.89
H -3.08 2.74 -1.12
H -0.48 -1.59 -2.39
H 3.52 1.11 -0.30
H -0.46 -3.17 -3.12
C 1.61 1.42 1.77
H -2.35 -3.65 -1.21
N -2.44 2.98 -0.38
H -1.28 2.22 -2.65
C 0.95 2.32 2.80

CO[C@H]1Cc2c(F)cccc2[C@](NO)([C@H](C)Cl)C1, C13H17ClFNO2:

Rotational constants (GHz): 0.473, 0.329, 0.245

35
CO[C@H]1Cc2c(F)cccc2[C@](NO)([C@H](C)Cl)C1 C13H17ClFNO2
O 2.72 -1.31 -0.32
C -0.72 -1.23 -1.63
Cl -0.95 -3.02 -1.69
C 1.27 3.35 -1.17
O -0.76 -0.64 2.96
H -2.78 -1.10 2.78
H -2.75 -0.82 -2.15
H 1.45 -2.57 -1.07
C 0.61 1.50 0.29
H -0.45 -2.21 0.78
C 0.70 0.63 -0.80
C -1.84 -1.55 3.12
C 0.25 1.04 1.67
H 1.47 4.40 -1.28
H -1.96 0.48 -1.26
C 0.89 2.84 0.05
F 0.81 3.69 1.09
H 1.22 0.42 -2.87
C -0.59 -0.21 1.63
C -2.07 -0.60 -1.34
H -1.91 -1.77 4.18
H 3.29 -0.78 -0.88
N 1.60 -1.57 -1.19
C 0.12 -1.27 0.80
C 0.42 -0.87 -0.65
H 1.68 2.82 -3.21
H 1.07 -1.47 1.29
C 1.37 2.46 -2.24
H -0.39 -0.98 -2.63
H -1.57 0.03 1.20
H -2.49 -0.99 -0.42
C 1.10 1.11 -2.05
H -1.67 -2.48 2.58
H -0.28 1.83 2.21
H 1.16 0.82 2.23